# Enthalpies of homolysis (computed, gas phase, 298.15 K, ±0.5 kcal/mol)

## C=CCC(C)(C)CC

| bond | radicals formed | enthalpy of homolysis (kcal/mol) |
| --- | --- | --- |
| C-H | [CH]=CCC(C)(C)CC + [H] (hydrogen atom) | 110.9 |
| C-H | C=[C]CC(C)(C)CC + [H] (hydrogen atom) | 107.0 |
| C-H | [CH2]C(C)(CC)CC=C + [H] (hydrogen atom) | 102.0 |
| C-C | [CH]=C (vinyl radical) + [CH2]C(C)(C)CC | 101.0 |
| C-H | [CH2]CC(C)(C)CC=C + [H] (hydrogen atom) | 100.7 |
| C-H | C=CCC(C)(C)[CH]C + [H] (hydrogen atom) | 98.8 |
| C-C | [CH2]C(C)(C)CC=C + [CH3] (methyl radical) | 89.1 |
| C-H | C=C[CH]C(C)(C)CC + [H] (hydrogen atom) | 87.9 |
| C-C | C=CC[C](C)CC + [CH3] (methyl radical) | 87.1 |
| C-C | C=CC[C](C)C + [CH2]C (ethyl radical) | 85.5 |
| C-C | [CH2]C=C (allyl radical) + CC[C](C)C | 71.8 |

## CCC(C)(C)C#N

| bond | radicals formed | enthalpy of homolysis (kcal/mol) |
| --- | --- | --- |
| C-C | CC[C](C)C + [C]#N | 118.8 |
| C-H | [CH2]C(C)(C#N)CC + [H] (hydrogen atom) | 103.1 |
| C-H | [CH2]CC(C)(C)C#N + [H] (hydrogen atom) | 101.4 |
| C-H | C[CH]C(C)(C)C#N + [H] (hydrogen atom) | 99.9 |
| C-C | [CH3] (methyl radical) + [CH2]C(C)(C)C#N | 91.5 |
| C-C | CC[C](C)C#N + [CH3] (methyl radical) | 79.8 |
| C-C | [CH2]C (ethyl radical) + C[C](C)C#N | 79.0 |

## CCC(C)(C)C(C)=O

| bond | radicals formed | enthalpy of homolysis (kcal/mol) |
| --- | --- | --- |
| C-H | [CH2]C(C)(CC)C(C)=O + [H] (hydrogen atom) | 101.3 |
| C-H | [CH2]CC(C)(C)C(C)=O + [H] (hydrogen atom) | 100.9 |
| C-H | C[CH]C(C)(C)C(C)=O + [H] (hydrogen atom) | 97.7 |
| C-H | [CH2]C(=O)C(C)(C)CC + [H] (hydrogen atom) | 96.0 |
| C-C | [CH3] (methyl radical) + [CH2]C(C)(C)C(C)=O | 89.1 |
| C-C | CCC(C)(C)[C]=O + [CH3] (methyl radical) | 82.7 |
| C-C | CC[C](C)C + C[C]=O (acetyl radical) | 79.8 |
| C-C | CC[C](C)C(C)=O + [CH3] (methyl radical) | 77.7 |
| C-C | [CH2]C (ethyl radical) + C[C](C)C(C)=O | 76.2 |